# Vibrations, computed (gas phase, harmonic)

## C=CCCC[C@H](Cl)CC(=O)O, C8H13ClO2

Harmonic vibrations (cm^-1): 28, 37, 54, 76, 96, 133, 165, 171, 248, 289, 337, 360, 422, 448, 512, 541, 618, 654, 666, 716, 796, 861, 894, 908, 924, 935, 1001, 1019, 1032, 1068, 1091, 1119, 1146, 1162, 1217, 1221, 1254, 1269, 1310, 1320, 1326, 1344, 1363, 1379, 1417, 1429, 1460, 1466, 1479, 1490, 1503, 1695, 1814, 3024, 3027, 3033, 3065, 3073, 3075, 3095, 3107, 3121, 3135, 3145, 3235, 3766
Zero-point energy: 126.1 kcal/mol
Entropy at 298.15 K (vibrations below 60 cm^-1 counted as 60): 475.1 J/(mol K)
Rotational constants (GHz): 0.941, 0.576, 0.388

## C=CCCC[C@H](Cl)CO, C7H13ClO

Harmonic vibrations (cm^-1): 30, 62, 82, 130, 134, 165, 238, 262, 333, 361, 388, 420, 439, 552, 634, 656, 780, 879, 884, 936, 952, 1002, 1013, 1029, 1073, 1080, 1113, 1116, 1150, 1212, 1216, 1240, 1290, 1301, 1322, 1332, 1359, 1362, 1394, 1417, 1435, 1460, 1479, 1491, 1502, 1505, 1694, 3015, 3020, 3026, 3036, 3067, 3074, 3087, 3091, 3104, 3136, 3145, 3235, 3810
Zero-point energy: 119.7 kcal/mol
Entropy at 298.15 K (vibrations below 60 cm^-1 counted as 60): 435.0 J/(mol K)
Rotational constants (GHz): 2.443, 0.571, 0.526

## C=CCCC[C@H](Cl)S(C)(=O)=O, C7H13ClO2S

Harmonic vibrations (cm^-1): 30, 44, 61, 92, 138, 171, 178, 206, 214, 266, 296, 319, 350, 397, 433, 473, 505, 535, 645, 678, 762, 798, 813, 876, 933, 938, 952, 972, 979, 1011, 1022, 1070, 1120, 1135, 1182, 1188, 1225, 1249, 1275, 1318, 1332, 1352, 1354, 1383, 1394, 1399, 1458, 1461, 1464, 1485, 1493, 1501, 1695, 3031, 3046, 3057, 3066, 3072, 3095, 3107, 3118, 3136, 3142, 3166, 3191, 3234
Zero-point energy: 123.1 kcal/mol
Entropy at 298.15 K (vibrations below 60 cm^-1 counted as 60): 476.4 J/(mol K)
Rotational constants (GHz): 1.169, 0.571, 0.478

## CC#C[C@H](Cl)CC[C@H]1CO1, C8H11ClO

Harmonic vibrations (cm^-1): 13, 36, 66, 76, 89, 147, 211, 259, 280, 310, 364, 392, 454, 471, 538, 667, 764, 804, 850, 892, 932, 959, 1029, 1056, 1059, 1090, 1111, 1115, 1162, 1177, 1192, 1223, 1253, 1286, 1294, 1335, 1360, 1403, 1420, 1459, 1478, 1485, 1491, 1492, 1535, 2320, 3038, 3046, 3051, 3094, 3098, 3113, 3120, 3122, 3126, 3127, 3209
Zero-point energy: 108.0 kcal/mol
Entropy at 298.15 K (vibrations below 60 cm^-1 counted as 60): 453.9 J/(mol K)
Rotational constants (GHz): 1.944, 0.534, 0.479